**Conformers, computed (gas phase, atoms numbered as in the SMILES, hydrogens last, ±0.4 kJ/mol)**

COC/C=C/c1cccs1

conformer	shape	energy above the lowest (kJ/mol)
1	C1-O2-C3-C4 -69°; O2-C3-C4-C5 123°; C4-C5-C6-C7 -180°	0.0
2	C1-O2-C3-C4 -180°; O2-C3-C4-C5 0°; C4-C5-C6-C7 -180°	0.2
3	C1-O2-C3-C4 -177°; O2-C3-C4-C5 -123°; C4-C5-C6-C7 -176°	1.8
4	C1-O2-C3-C4 -69°; O2-C3-C4-C5 122°; C4-C5-C6-C7 1°	4.5
5	C1-O2-C3-C4 -180°; O2-C3-C4-C5 0°; C4-C5-C6-C7 0°	5.2

COC/C=C/c1ccncc1

conformer	shape	energy above the lowest (kJ/mol)
1	C1-O2-C3-C4 -180°; O2-C3-C4-C5 0°; C4-C5-C6-C7 -171°	0.0
2	C1-O2-C3-C4 71°; O2-C3-C4-C5 -123°; C4-C5-C6-C7 -8°	1.2
3	C1-O2-C3-C4 -69°; O2-C3-C4-C5 124°; C4-C5-C6-C7 -14°	1.2
4	C1-O2-C3-C4 175°; O2-C3-C4-C5 127°; C4-C5-C6-C7 -9°	2.2
5	C1-O2-C3-C4 -177°; O2-C3-C4-C5 -129°; C4-C5-C6-C7 -13°	2.3

COC/C=C\c1ccncc1

conformer	shape	energy above the lowest (kJ/mol)
1	C1-O2-C3-C4 -177°; O2-C3-C4-C5 -95°; C4-C5-C6-C7 -143°	0.0
2	C1-O2-C3-C4 73°; O2-C3-C4-C5 -141°; C4-C5-C6-C7 -38°	1.8
3	C1-O2-C3-C4 -64°; O2-C3-C4-C5 -87°; C4-C5-C6-C7 34°	2.4

COO/C=C\C#N

conformer	shape	energy above the lowest (kJ/mol)
1	C1-O2-O3-C4 105°; O2-O3-C4-C5 -6°	0.0
2	C1-O2-O3-C4 -175°; O2-O3-C4-C5 -180°	2.3

COO/C=C/C(N)=O

conformer	shape	energy above the lowest (kJ/mol)
1	C1-O2-O3-C4 -126°; O2-O3-C4-C5 0°; C4-C5-C6-N7 178°; C5-C6-N7-H14 -15°	0.0
2	C1-O2-O3-C4 117°; O2-O3-C4-C5 174°; C4-C5-C6-N7 178°; C5-C6-N7-H14 -13°	7.1
3	C1-O2-O3-C4 -105°; O2-O3-C4-C5 2°; C4-C5-C6-N7 25°; C5-C6-N7-H14 31°	9.5
4	C1-O2-O3-C4 -124°; O2-O3-C4-C5 176°; C4-C5-C6-N7 -22°; C5-C6-N7-H14 -31°	15.9

COP(=O)(/C=C/C1CC1)OC

conformer	shape	energy above the lowest (kJ/mol)
1	C1-O2-P3-O4 -41°; O2-P3-C5-C6 -123°; C5-C6-C7-C8 -36°; O2-P3-O10-C11 73°	0.0
2	C1-O2-P3-O4 51°; O2-P3-C5-C6 -131°; C5-C6-C7-C8 -1°; O2-P3-O10-C11 168°	0.3
3	C1-O2-P3-O4 55°; O2-P3-C5-C6 -134°; C5-C6-C7-C8 70°; O2-P3-O10-C11 167°	0.7
4	C1-O2-P3-O4 -46°; O2-P3-C5-C6 -129°; C5-C6-C7-C8 -34°; O2-P3-O10-C11 171°	3.7
5	C1-O2-P3-O4 -45°; O2-P3-C5-C6 -100°; C5-C6-C7-C8 8°; O2-P3-O10-C11 -160°	6.1